Computed reaction thermochemistry (gas phase, 298.15 K, ±0.9 kcal/mol)

| reaction | reaction enthalpy (kcal/mol) |
| --- | --- |
| FC(F)(F)N1CCC(c2ccccc2)CC1 + chlorine, ClCl ⇌ FC(F)(F)N1CCC(c2ccccc2)CC1Cl + hydrogen chloride, Cl | -32.0 |